## Reaction thermochemistry, calculated (gas phase, 298.15 K, ±0.6 kcal/mol)

reaction                                          type                                              reaction enthalpy (kcal/mol)  Gibbs energy of reaction (kcal/mol)  log10 K
C1=CC2CC=CC2=C1 + ClCl -> ClC1C=CC2=CC=CC21 + Cl  chlorination of a saturated carbon                -30.2                         -29.8                                21.9
C1=CC2CC=CC2=C1 + BrBr -> BrC1CC2C=CC=C2C1Br      addition of bromine to the C=C bond               -27.1                         -15.9                                11.6
NC1C=CC2=CC=CC21 + BrBr -> NC1C2C=CC=C2C(Br)C1Br  addition of bromine to the C=C bond               -27.6                         -16.1                                11.8
NC1C=CC2=CC=CC21 + Cl -> NC1CC(Cl)C2=CC=CC21      addition of hydrogen chloride to the C=C bond     -12.8                         -2.0                                 1.4
SC1C=CC2=CC=CC21 + BrBr -> SC1C2C=CC=C2C(Br)C1Br  addition of bromine to the C=C bond               -26.0                         -14.8                                10.9
SC1C=CC2=CC=CC21 + Cl -> SC1CC(Cl)C2=CC=CC21      addition of hydrogen chloride to the C=C bond     -12.1                         -1.7                                 1.3
BrC1C2CC12 + Cl -> ClC1C2CC12 + Br                exchange of bromine for chlorine                  2.1                           2.1                                  -1.5
BrC1C2CC12 + ClCl -> ClC12CC1C2Br + Cl            chlorination of a saturated carbon                -26.1                         -25.8                                18.9
C#CC1C2CC12 + [H][H] -> C#CC1CCC1                 opening of the three-membered ring with hydrogen  -48.7                         -40.0                                29.3
C#CC1C2CC12 + [H][H] -> C#CC1CC1C                 opening of the four-membered ring with hydrogen   -48.7                         -40.6                                29.8
C#CCC1C2C(Cl)C12 + [H][H] -> C#CCCC1CC1Cl         opening of the four-membered ring with hydrogen   -43.7                         -35.4                                25.9
C#CCC1C2C(Cl)C12 + [H][H] -> C#CCC1CC1CCl         opening of the four-membered ring with hydrogen   -45.7                         -37.7                                27.6